Calculated positions (Å) and forces (meV/Å, ±9), distorted molecules. Atoms in the order of the SMILES, hydrogens last

# CC(=O)/N=C/C(F)(F)F

Energy above the relaxed shape: 2238 meV

13
positions, forces
C -1.300 1.665 0.870 265 1974 1424
C -1.060 0.276 0.769 -1210 -5617 7149
O -1.482 -0.567 1.797 2109 3831 -5591
N -0.365 -0.151 -0.283 5069 -3243 -1180
C 0.841 -0.810 -0.137 -6342 1502 -1161
C 1.418 -1.377 -1.501 -27 2817 4681
F 0.582 -1.114 -2.468 1156 45 -571
F 1.685 -2.635 -1.418 276 -1250 -541
F 2.616 -0.676 -1.459 -613 -663 -1990
H -1.802 1.843 1.823 68 261 -317
H -1.905 1.882 0.052 -1300 932 -1329
H -0.393 2.282 0.760 -253 -390 112
H 1.110 -1.002 0.910 802 -201 -684

# CC/C=C\C=N/CN

Energy above the relaxed shape: 215 meV

20
positions, forces
C -2.800 0.138 1.937 479 82 265
C -2.304 -0.522 0.667 -290 -1579 160
C -0.899 -1.039 0.778 -1218 -954 1566
C 0.204 -0.663 0.160 358 1009 -783
C 0.227 0.418 -0.824 1504 -81 -498
N 1.264 0.848 -1.466 -814 295 194
C 2.568 0.282 -1.209 -447 -2327 938
N 3.642 0.852 -1.933 237 1221 -1313
H -3.835 0.445 1.838 -80 110 -55
H -2.174 1.019 2.166 -353 -426 110
H -2.751 -0.592 2.745 79 249 229
H -2.385 0.157 -0.129 -215 817 -1192
H -2.974 -1.403 0.445 634 830 81
H -0.800 -1.822 1.543 34 194 -303
H 1.133 -1.127 0.411 340 -255 72
H -0.684 0.918 -1.073 -585 149 -38
H 2.531 -0.836 -1.441 112 1237 108
H 2.800 0.321 -0.133 -42 191 -220
H 3.683 1.870 -1.748 -36 -873 -122
H 3.420 0.776 -2.941 305 111 803

# C=C(C)CN(C)/C=C\C(C)=O

Energy above the relaxed shape: 668 meV

26
positions, forces
C 2.037 -2.488 2.080 887 4990 -9797
C 1.031 -2.098 1.177 1394 -1266 2700
C -0.399 -2.346 1.547 -120 62 -133
C 1.268 -1.445 -0.161 335 -67 232
N 0.571 -0.176 -0.304 19 -7 62
C 0.952 0.886 0.607 10 18 20
C -0.514 -0.098 -1.097 -53 -30 -20
C -1.264 0.983 -1.466 49 -5 18
C -0.902 2.393 -1.433 -14 14 3
C -2.039 3.361 -1.680 -2 -3 -19
O 0.241 2.806 -1.283 -3 -5 -6
H 1.899 -2.918 2.917 -1041 -2976 5766
H 3.076 -2.222 1.672 -1369 -678 1176
H -0.961 -1.411 1.568 -45 2 9
H -0.882 -2.991 0.811 -44 -7 -5
H -0.475 -2.819 2.524 -14 12 -27
H 2.337 -1.287 -0.312 23 2 -13
H 0.920 -2.101 -0.959 -7 -34 28
H 1.587 1.627 0.128 -1 0 -2
H 0.055 1.396 0.957 1 -8 -3
H 1.460 0.435 1.457 0 -5 3
H -0.849 -1.067 -1.452 -3 -3 0
H -2.195 0.745 -1.961 -12 -5 -9
H -2.784 3.276 -0.889 -3 -2 6
H -1.652 4.375 -1.714 4 0 -3
H -2.537 3.126 -2.621 8 6 14